**Computed electron affinities of radicals (gas phase, 298.15 K, from a machine-learned potential, ±0.5 kcal/mol)**

radical	anion	electron affinity (kcal/mol)
C=CCC=NCC[NH]	C=CCC=NCC[NH-]	23.1
[CH2]C(=O)NCCc1cccc([N+](=O)[O-])c1	[CH2-]C(=O)NCCc1cccc([N+](=O)[O-])c1	46.2
CC(=O)NCNC(=O)N[CH]C(N)=O	CC(=O)NCNC(=O)N[CH-]C(N)=O	48.3
C=CCNS(=O)(=O)[CH]F	C=CCNS(=O)(=O)[CH-]F	48.4
[CH2]C(=O)NCNC(=O)NCC(N)=O	[CH2-]C(=O)NCNC(=O)NCC(N)=O	49.3
C=CCC(N)(O)[CH]C(=O)O	C=CCC(N)(O)[CH-]C(=O)O	53.4
O=CN1CC(Cc2ccccc2)[CH]C1=O	O=CN1CC(Cc2ccccc2)[CH-]C1=O	54.5
[CH2]C(=O)C(O)=CC(=O)CSC	[CH2-]C(=O)C(O)=CC(=O)CSC	57.3
CS[CH]C(=O)C=C(O)C(C)=O	CS[CH-]C(=O)C=C(O)C(C)=O	57.6
NC(=O)[CH]SC[N+](=O)[O-]	NC(=O)[CH-]SC[N+](=O)[O-]	57.9
CC(=O)[N]CCc1cccc([N+](=O)[O-])c1	CC(=O)[N-]CCc1cccc([N+](=O)[O-])c1	72.8
O=C(O)[CH]C(=O)CC1CC1	O=C(O)[CH-]C(=O)CC1CC1	75.5
CC(=O)NCNC(=O)[N]CC(N)=O	CC(=O)NCNC(=O)[N-]CC(N)=O	76.0
CSCC(=O)C=C([O])C(C)=O	CSCC(=O)C=C([O-])C(C)=O	76.0
COC[N]C(=O)CON=O	COC[N-]C(=O)CON=O	76.1
C=CC[N]S(=O)(=O)CF	C=CC[N-]S(=O)(=O)CF	76.4
CC(=O)NC[N]C(=O)NCC(N)=O	CC(=O)NC[N-]C(=O)NCC(N)=O	79.0
[NH]C(=O)CSC[N+](=O)[O-]	[NH-]C(=O)CSC[N+](=O)[O-]	83.2
CC(=O)NCNC(=O)NCC([NH])=O	CC(=O)NCNC(=O)NCC([NH-])=O	85.0
CC(=O)[N]CNC(=O)NCC(N)=O	CC(=O)[N-]CNC(=O)NCC(N)=O	85.0
[O]C(=O)CC(=O)CC1CC1	O=C([O-])CC(=O)CC1CC1	89.7
C=CCC(N)(O)CC([O])=O	C=CCC(N)(O)CC(=O)[O-]	93.5
[O]P(=O)(O)OCC(O)CC(F)(F)F	O=P([O-])(O)OCC(O)CC(F)(F)F	114.5